## Computed geometry (gas phase, Å, at the energy minimum)

20
C8H9N3
C 0.6876 -1.0432 -0.7165
H 2.6211 1.6815 2.5476
C 1.0749 -0.1848 0.4842
C -0.6534 0.5205 -1.8293
C -0.7581 -1.0957 -0.0611
H 1.2329 -1.9784 -0.8226
H -1.3078 0.4758 2.7959
N 0.4916 -0.3786 -1.9925
H -1.0292 0.8330 -2.8010
H 1.3255 0.1033 -2.3011
C -0.1822 -0.2464 1.0621
H -0.4148 1.4189 -1.2469
H -1.1321 -2.0755 0.2237
C -1.6435 -0.3509 -1.0599
N 0.6595 1.1241 2.7568
C 1.8194 1.1127 2.0964
C -0.3789 0.4399 2.2412
H -2.4300 0.2275 -0.5787
H -2.1010 -1.0676 -1.7408
N 2.1185 0.4838 0.9423

Structure: c1ncc2c(n1)[C@@H]1NCC[C@H]21

42
C16H23N3
C 0.5182 -1.3240 2.3505
C -0.1328 3.0345 -2.3680
H 0.3678 -2.9625 4.5602
C -1.6229 2.9030 -2.6313
N 0.3164 2.2895 -1.1906
H -2.1690 3.3969 -1.8241
H 4.9026 0.8660 -1.0882
H -2.0068 -3.7051 2.7088
C -2.0961 0.7191 -1.4150
H -2.3542 1.4242 -0.6206
N 2.8543 0.8777 -1.2404
H 1.2322 2.6432 -0.9445
H -0.7081 -0.9063 -1.5908
H -1.5688 0.9240 -3.5114
C 1.7122 0.3471 -0.7770
H 0.2457 -2.1416 0.3941
C -2.1327 1.4681 -2.7474
C -0.7428 -0.2518 0.4411
H 0.4202 2.7119 -3.2628
H -1.6826 -0.7211 0.7353
H -3.1649 1.5037 -3.0994
C 0.4235 -1.1508 0.8300
H 0.6425 0.7060 -2.5302
H 3.0634 -1.7618 1.4577
C -0.9920 -3.3662 2.8487
H -0.2411 -3.9599 2.3465
C 2.9666 -1.0052 0.6896
C 0.4617 0.8563 -1.4561
C -0.7717 0.0463 -1.0505
C 1.7062 -0.6026 0.2442
C -0.7347 -1.8902 2.9652
C -0.6237 -2.7649 4.1794
H -1.3939 -2.6948 4.9319
H 0.1042 4.0856 -2.2014
N 4.1110 -0.5102 0.2236
H 1.3422 -1.9962 2.5992
C 3.9857 0.4305 -0.7135
H -1.6079 -1.2538 2.9283
H -0.6692 0.6988 0.9814
H -2.8679 -0.0537 -1.4035
H 0.7551 -0.3563 2.8030
H -1.8478 3.4465 -3.5519

Structure: c1ncc2c(n1)[C@@H]1NCCCC[C@@H]1C[C@@H]2CC1CC1

42
C16H23N3
H 1.4646 -3.7581 -1.5098
C -0.0106 -2.4164 -2.4707
H 1.0624 -4.2156 -3.2256
C -0.9208 0.1288 1.1620
C -0.3698 0.5374 -1.6758
H -0.7468 -2.5140 -3.2598
C 0.5769 0.6996 3.7064
N 0.7443 1.7637 -3.4123
H 0.7041 -0.3755 3.5588
H -0.5774 0.2322 -3.7928
C 0.2612 1.3547 -0.7445
C -0.0956 0.8115 -3.0133
H 0.9186 0.9238 4.7185
H 1.2679 2.5348 2.8665
H -0.3843 2.2236 1.0526
H 1.9506 -1.4132 -2.2356
C -0.5434 -1.9172 -1.1546
H 2.5227 1.3035 3.0300
H -2.5574 1.0140 2.2381
C -0.8926 1.1003 3.5863
C -1.6747 0.4095 2.4668
H -0.2924 -0.7507 1.3143
H -2.5730 0.6927 -0.0914
C 1.0850 -3.4444 -2.4713
C 1.4814 1.4609 2.7473
C 0.0440 1.2514 0.7515
C -1.9405 -0.1861 0.0691
H 2.0217 3.2274 -2.7283
H -0.9348 2.1842 3.4509
H -2.5968 -0.9893 0.4132
H 2.0208 1.5906 0.8133
H -1.4054 0.8985 4.5280
H 0.2911 -1.8236 -0.4545
H -2.0532 -0.5484 2.8320
N 1.3621 1.0429 1.3552
H -2.0633 -0.6850 -2.0151
H 1.5551 -1.8537 -3.9564
C 1.3214 2.4583 -2.4302
H -1.2324 -2.6555 -0.7330
C 1.3774 -2.0358 -2.9074
C -1.2863 -0.5751 -1.2521
N 1.1181 2.3136 -1.1264

Structure: c1ncc2c(n1)[C@@H]1NCCCC[C@H]1C[C@@H]2CC1CC1

27
C11H14N2
H -2.5608 -0.6354 1.9274
C -2.1432 -0.8342 0.9415
H -3.8444 0.2994 0.1509
C -3.0771 -0.3845 -0.2074
H -1.9595 -1.9093 0.8778
H -0.9239 0.9396 1.0337
H -2.2784 1.3937 -1.1861
N 2.7702 1.0854 -1.0788
C 0.3676 0.8548 -1.2941
H 0.4099 -1.7890 1.0976
H 4.8035 1.2667 -0.8572
C 1.6654 -0.1192 0.6608
H -0.5297 -1.0863 -1.1716
C 2.9126 -0.2656 1.2582
H 0.0810 1.8960 -1.1128
N 4.0413 0.2154 0.7393
C 3.9001 0.8691 -0.4143
H -3.5933 -1.2390 -0.6410
C -2.1663 0.3090 -1.2491
C 0.4228 -0.7098 1.2826
C 1.6462 0.5900 -0.5437
H 3.0037 -0.7949 2.2008
H 0.4583 -0.5795 2.3660
H 0.5719 0.7706 -2.3615
C -0.7463 -0.0642 -0.8345
H -2.4002 0.0188 -2.2723
C -0.8313 -0.0978 0.6878

Structure: c1ncc2c(n1)C[C@@H]1CCC[C@H]1C2